**Bonds broken and formed (computed, isolated molecules, 298.15 K, bond dissociation enthalpies in kJ/mol, ±3 kJ/mol)**

CC(=O)c1ccc2ccc(C(N)=O)cc2n1 + CCl -> CC(C)=O + NC(=O)c1ccc2ccc(Cl)nc2c1; broken C-C in CC(=O)c1ccc2ccc(C(N)=O)cc2n1 390, C-Cl in CCl 350; formed C-C in CC(C)=O 352, C-Cl in NC(=O)c1ccc2ccc(Cl)nc2c1 387; ΔH 740 - 739 = 1 kJ/mol